Acidities of CC(C)(C)CCCC(=O)O (calculated, isolated molecules, 298.15 K, ±0.5 kcal/mol)

ion formed,atom,deprotonation enthalpy (kcal/mol)
CC(C)(C)CCCC(=O)[O-],O,344.7
CC(C)(C)CC[CH-]C(=O)O,C,367.0